Distorted molecules, calculated positions (Å) and forces (eV/Å, ±0.009). Atoms in the order of the SMILES, hydrogens last

# C=C(C=O)/C=C/[N+](=O)[O-]

Energy above the relaxed shape: 1.342 eV

| atom | x (Å) | y (Å) | z (Å) | Fx (eV/Å) | Fy (eV/Å) | Fz (eV/Å) |
| --- | --- | --- | --- | --- | --- | --- |
| C1 | -0.238 | -1.483 | -1.675 | -4.072 | -2.078 | -3.477 |
| C2 | 0.272 | -0.761 | -0.782 | 2.816 | 4.619 | 5.562 |
| C3 | 1.739 | -0.757 | -0.626 | 2.872 | -0.153 | 0.093 |
| O4 | 2.510 | -0.134 | 0.128 | -2.463 | -1.056 | -1.349 |
| C5 | -0.492 | 0.135 | 0.092 | -4.450 | 1.194 | 0.490 |
| C6 | -0.141 | 0.980 | 1.123 | 3.658 | -2.967 | -3.004 |
| N7 | -0.995 | 1.744 | 1.855 | -5.486 | 0.620 | 0.066 |
| O8 | -2.282 | 1.619 | 1.498 | 3.762 | 0.959 | 1.647 |
| O9 | -0.563 | 2.440 | 2.770 | -0.496 | -0.468 | -0.766 |
| H10 | -1.309 | -1.462 | -1.901 | 0.355 | -0.036 | 0.328 |
| H11 | 0.314 | -2.075 | -2.323 | 1.199 | -1.057 | -0.927 |
| H12 | 2.186 | -1.457 | -1.382 | 0.047 | 0.315 | 0.423 |
| H13 | -1.682 | 0.154 | -0.138 | 2.942 | -0.143 | 0.586 |
| H14 | 0.931 | 1.053 | 1.349 | -0.684 | 0.249 | 0.329 |

Bond to hydrogen, length, relaxed length, force on H away from its neighbour:
C1–H10 1.095 1.081 -0.416
C1–H11 1.037 1.081 1.821
C3–H12 1.123 1.103 -0.462
C5–H13 1.212 1.083 -3.002
C6–H14 1.098 1.074 -0.584

# NC[C@H]1CCCO1

Energy above the relaxed shape: 3.548 eV

| atom | x (Å) | y (Å) | z (Å) | Fx (eV/Å) | Fy (eV/Å) | Fz (eV/Å) |
| --- | --- | --- | --- | --- | --- | --- |
| N1 | 1.986 | -0.661 | -0.719 | -7.489 | 4.771 | 8.257 |
| C2 | 1.084 | 0.337 | -1.321 | -2.109 | -3.555 | -4.350 |
| C3 | -0.225 | 0.560 | -0.578 | -0.966 | -0.222 | -5.418 |
| C4 | -1.055 | -0.724 | -0.294 | -3.133 | 7.586 | 4.538 |
| C5 | -0.950 | -0.732 | 1.250 | -2.482 | 2.360 | 1.381 |
| C6 | -0.802 | 0.894 | 1.566 | 2.718 | -4.184 | 2.196 |
| O7 | 0.055 | 1.236 | 0.524 | 0.356 | 2.399 | 2.629 |
| H8 | 2.080 | -0.045 | 0.339 | 0.987 | -2.889 | -3.818 |
| H9 | 2.711 | -0.799 | -1.231 | 6.399 | -0.577 | -3.381 |
| H10 | 0.649 | -0.234 | -2.374 | 1.182 | 1.547 | 2.414 |
| H11 | 1.447 | 1.279 | -1.711 | 0.668 | 0.287 | 0.408 |
| H12 | -0.811 | 1.207 | -1.398 | 0.697 | -0.919 | 1.797 |
| H13 | -0.579 | -1.460 | -0.567 | 4.479 | -7.555 | -3.499 |
| H14 | -2.048 | -0.635 | -0.705 | -0.196 | -0.145 | 0.152 |
| H15 | -0.106 | -1.242 | 1.641 | 1.014 | -0.305 | -0.140 |
| H16 | -1.809 | -1.111 | 1.866 | 0.423 | 0.187 | -0.970 |
| H17 | -0.183 | 1.011 | 2.577 | -1.723 | 0.159 | -2.083 |
| H18 | -1.781 | 1.294 | 1.575 | -0.822 | 1.057 | -0.114 |

Bond to hydrogen, length, relaxed length, force on H away from its neighbour:
N1–H8 1.228 1.012 -4.664
N1–H9 0.898 1.010 7.181
C2–H10 1.274 1.091 -3.091
C2–H11 1.082 1.096 0.327
C3–H12 1.198 1.095 -2.068
C4–H13 0.918 1.087 9.420
C4–H14 1.078 1.089 0.111
C5–H15 1.061 1.088 0.902
C5–H16 1.123 1.088 -0.919
C6–H17 1.191 1.087 -2.648
C6–H18 1.058 1.096 1.160

# C[S@](=O)c1cccc([C@H]2CO2)c1

Energy above the relaxed shape: 1.190 eV

| atom | x (Å) | y (Å) | z (Å) | Fx (eV/Å) | Fy (eV/Å) | Fz (eV/Å) |
| --- | --- | --- | --- | --- | --- | --- |
| C1 | 2.432 | 2.208 | -0.235 | -0.013 | 2.979 | 2.519 |
| S2 | 0.625 | 2.619 | -0.416 | 2.335 | 2.276 | -0.640 |
| O3 | 0.437 | 3.745 | 0.531 | -0.441 | -0.087 | 0.005 |
| C4 | 0.038 | 1.189 | 0.288 | -0.580 | -1.291 | 1.282 |
| C5 | -0.468 | 1.264 | 1.590 | -0.798 | -3.858 | -1.332 |
| C6 | -1.037 | 0.040 | 2.108 | -0.324 | 3.173 | 2.088 |
| C7 | -1.145 | -1.074 | 1.355 | 1.427 | 0.369 | -2.314 |
| C8 | -0.623 | -1.136 | 0.022 | 1.236 | 1.431 | 0.982 |
| C9 | -0.624 | -2.408 | -0.735 | -2.307 | 0.357 | 1.673 |
| C10 | -1.274 | -2.408 | -2.054 | -1.176 | -0.318 | -1.864 |
| O11 | 0.108 | -2.509 | -1.852 | 2.704 | 0.040 | -1.810 |
| C12 | 0.040 | 0.018 | -0.489 | -2.241 | -1.117 | 2.982 |
| H13 | 3.141 | 3.044 | -0.522 | -1.339 | -0.738 | 0.054 |
| H14 | 2.606 | 1.385 | -0.787 | 0.756 | -2.844 | -1.924 |
| H15 | 2.629 | 1.989 | 0.852 | -0.462 | 0.198 | -0.990 |
| H16 | -0.512 | 2.138 | 2.133 | 0.173 | 1.772 | 0.894 |
| H17 | -1.471 | 0.093 | 3.181 | 0.845 | -0.324 | -1.947 |
| H18 | -1.479 | -1.932 | 1.810 | -1.036 | -1.964 | 0.727 |
| H19 | -0.740 | -3.316 | -0.163 | 0.097 | -0.142 | 0.342 |
| H20 | -1.685 | -3.379 | -2.486 | 0.162 | 1.624 | 0.678 |
| H21 | -1.562 | -1.413 | -2.523 | 0.044 | -1.512 | 0.724 |
| H22 | 0.479 | -0.015 | -1.416 | 0.940 | -0.021 | -2.131 |

Bond to hydrogen, length, relaxed length, force on H away from its neighbour:
C1–H13 1.133 1.088 -1.396
C1–H14 1.006 1.089 3.513
C1–H15 1.126 1.087 -1.075
C5–H16 1.030 1.082 1.968
C6–H17 1.159 1.081 -2.134
C7–H18 1.027 1.082 2.300
C9–H19 1.079 1.085 0.290
C10–H20 1.139 1.082 -1.699
C10–H21 1.137 1.083 -1.633
C12–H22 1.026 1.083 2.328

# c1ccc(Oc2ccc([C@H]3CO3)s2)cc1

Energy above the relaxed shape: 3.783 eV

| atom | x (Å) | y (Å) | z (Å) | Fx (eV/Å) | Fy (eV/Å) | Fz (eV/Å) |
| --- | --- | --- | --- | --- | --- | --- |
| C1 | 4.328 | -0.543 | 0.886 | 5.682 | 0.305 | 0.612 |
| C2 | 4.476 | -0.422 | -0.534 | 1.498 | -0.573 | 6.658 |
| C3 | 3.367 | -0.415 | -1.115 | -7.875 | 1.112 | -9.123 |
| C4 | 2.038 | -0.476 | -0.534 | 1.080 | 0.734 | -2.849 |
| O5 | 0.977 | -0.357 | -1.456 | 0.701 | -0.683 | 0.168 |
| C6 | -0.290 | -0.290 | -0.985 | -0.451 | 1.239 | 1.597 |
| C7 | -1.180 | -1.244 | -0.614 | -2.550 | -2.714 | -1.917 |
| C8 | -2.549 | -0.769 | -0.178 | 5.317 | 2.745 | -0.163 |
| C9 | -2.390 | 0.606 | 0.060 | -1.669 | -1.476 | -0.159 |
| C10 | -3.552 | 1.413 | 0.598 | 9.312 | 5.243 | -0.273 |
| C11 | -4.706 | 1.577 | -0.195 | -3.985 | 4.103 | -1.623 |
| O12 | -4.613 | 0.867 | 0.970 | -5.627 | -5.131 | 3.770 |
| S13 | -0.893 | 1.330 | -0.492 | -0.612 | -1.298 | 0.247 |
| C14 | 1.961 | -0.519 | 0.785 | -0.615 | -0.010 | 0.490 |
| C15 | 3.154 | -0.495 | 1.475 | -1.656 | -2.233 | 4.660 |
| H16 | 5.292 | -0.628 | 1.555 | -1.991 | 0.146 | -1.432 |
| H17 | 5.373 | -0.363 | -0.952 | 3.483 | 0.206 | -1.820 |
| H18 | 3.314 | -0.232 | -2.381 | 0.145 | -0.693 | 3.655 |
| H19 | -1.138 | -2.328 | -1.011 | 0.546 | 1.792 | 1.004 |
| H20 | -3.365 | -1.371 | 0.082 | -0.913 | -0.606 | 0.291 |
| H21 | -3.144 | 2.303 | 1.294 | -0.962 | -1.563 | -1.633 |
| H22 | -5.365 | 2.530 | -0.063 | 1.413 | -1.559 | -0.323 |
| H23 | -4.990 | 1.039 | -1.076 | 0.584 | -0.455 | -0.366 |
| H24 | 1.071 | -0.659 | 1.309 | -1.429 | 0.080 | 0.647 |
| H25 | 3.039 | -0.836 | 2.596 | 0.574 | 1.289 | -2.118 |

Bond to hydrogen, length, relaxed length, force on H away from its neighbour:
C1–H16 1.176 1.079 -2.456
C2–H17 0.991 1.080 3.931
C3–H18 1.280 1.080 -3.719
C7–H19 1.155 1.080 -2.007
C8–H20 1.047 1.079 1.132
C10–H21 1.201 1.084 -2.431
C11–H22 1.166 1.082 -2.109
C11–H23 1.071 1.082 0.375
C14–H24 1.042 1.079 1.535
C15–H25 1.177 1.081 -2.446